## Computed effects of one substituent (gas phase, 298.15 K, from a machine-learned potential, ±0.02 eV)

### Bond dissociation enthalpy

substituent: molecule | product | bond dissociation enthalpy (eV)
dimethylamino: CN(C)CC(=O)CO | CN(C)C[C]=O + [CH2]O | 3.521
tert-butyl: CC(C)(C)CC(=O)CO | CC(C)(C)C[C]=O + [CH2]O | 3.545
vinyl: C=CCC(=O)CO | C=CC[C]=O + [CH2]O | 3.568
trifluoromethyl: O=C(CO)CC(F)(F)F | O=[C]CC(F)(F)F + [CH2]O | 3.571
allyl: C=CCCC(=O)CO | C=CCC[C]=O + [CH2]O | 3.576
isopropyl: CC(C)CC(=O)CO | CC(C)C[C]=O + [CH2]O | 3.577
acetoxy: CC(=O)OCC(=O)CO | CC(=O)OC[C]=O + [CH2]O | 3.577
silyl: O=C(CO)C[SiH3] | O=[C]C[SiH3] + [CH2]O | 3.578
4-nitrophenyl: O=C(CO)Cc1ccc([N+](=O)[O-])cc1 | O=[C]Cc1ccc([N+](=O)[O-])cc1 + [CH2]O | 3.579
4-cyanophenyl: N#Cc1ccc(CC(=O)CO)cc1 | N#Cc1ccc(C[C]=O)cc1 + [CH2]O | 3.582
propargyl: C#CCCC(=O)CO | C#CCC[C]=O + [CH2]O | 3.582
2-thienyl: O=C(CO)Cc1cccs1 | O=[C]Cc1cccs1 + [CH2]O | 3.583
4-pyridyl: O=C(CO)Cc1ccncc1 | O=[C]Cc1ccncc1 + [CH2]O | 3.584
4-(trifluoromethyl)phenyl: O=C(CO)Cc1ccc(C(F)(F)F)cc1 | O=[C]Cc1ccc(C(F)(F)F)cc1 + [CH2]O | 3.585
phenyl: O=C(CO)Cc1ccccc1 | O=[C]Cc1ccccc1 + [CH2]O | 3.586
nitro: O=C(CO)C[N+](=O)[O-] | O=[C]C[N+](=O)[O-] + [CH2]O | 3.586
formyl: O=CCC(=O)CO | O=[C]CC=O + [CH2]O | 3.586
chloromethyl: O=C(CO)CCCl | O=[C]CCCl + [CH2]O | 3.589
4-fluorophenyl: O=C(CO)Cc1ccc(F)cc1 | O=[C]Cc1ccc(F)cc1 + [CH2]O | 3.590
fluoromethyl: O=C(CO)CCF | O=[C]CCF + [CH2]O | 3.592
aminomethyl: NCCC(=O)CO | NCC[C]=O + [CH2]O | 3.595
methylthio: CSCC(=O)CO | CSC[C]=O + [CH2]O | 3.596
4-methylphenyl: Cc1ccc(CC(=O)CO)cc1 | Cc1ccc(C[C]=O)cc1 + [CH2]O | 3.596
4-methoxyphenyl: COc1ccc(CC(=O)CO)cc1 | COc1ccc(C[C]=O)cc1 + [CH2]O | 3.596
carboxy: O=C(O)CC(=O)CO | O=[C]CC(=O)O + [CH2]O | 3.599
hydroxymethyl: O=C(CO)CCO | O=[C]CCO + [CH2]O | 3.604
methoxycarbonyl: COC(=O)CC(=O)CO | COC(=O)C[C]=O + [CH2]O | 3.606
fluoro: O=C(CO)CF | O=[C]CF + [CH2]O | 3.615
methoxymethyl: COCCC(=O)CO | COCC[C]=O + [CH2]O | 3.619
propynyl: CC#CCC(=O)CO | CC#CC[C]=O + [CH2]O | 3.622
ethynyl: C#CCC(=O)CO | C#CC[C]=O + [CH2]O | 3.622
carbamoyl: NC(=O)CC(=O)CO | NC(=O)C[C]=O + [CH2]O | 3.623
2-furyl: O=C(CO)Cc1ccco1 | O=[C]Cc1ccco1 + [CH2]O | 3.630
hydroxy: O=C(CO)CO | O=[C]CO + [CH2]O | 3.634
carboxymethyl: O=C(O)CCC(=O)CO | O=[C]CCC(=O)O + [CH2]O | 3.641
acetamido: CC(=O)NCC(=O)CO | CC(=O)NC[C]=O + [CH2]O | 3.641
2-oxopropyl: CC(=O)CCC(=O)CO | CC(=O)CC[C]=O + [CH2]O | 3.642
dihydroxyboryl: O=C(CO)CB(O)O | O=[C]CB(O)O + [CH2]O | 3.644
methylsulfonyl: CS(=O)(=O)CC(=O)CO | CS(=O)(=O)C[C]=O + [CH2]O | 3.709
methylsulfinyl: CS(=O)CC(=O)CO | CS(=O)C[C]=O + [CH2]O | 3.723

### Exchange of bromine for chlorine with Cl

substituent: molecule | product | reaction enthalpy (eV)
acetoxy: CCCC(Br)OC(C)=O | CCCC(Cl)OC(C)=O + Br | 0.057
ethyl: CCCC(Br)CC | CCCC(Cl)CC + Br | 0.081
hydroxymethyl: CCCC(Br)CO | CCCC(Cl)CO + Br | 0.085
H: CCCCBr | CCCCCl + Br | 0.094
benzyl: CCCC(Br)Cc1ccccc1 | CCCC(Cl)Cc1ccccc1 + Br | 0.095
4-cyanophenyl: CCCC(Br)c1ccc(C#N)cc1 | CCCC(Cl)c1ccc(C#N)cc1 + Br | 0.098
isopropenyl: C=C(C)C(Br)CCC | C=C(C)C(Cl)CCC + Br | 0.102
2-furyl: CCCC(Br)c1ccco1 | CCCC(Cl)c1ccco1 + Br | 0.110